**Computed enthalpies of isomers (gas phase, 298.15 K)**

**C13H24S2 (±0.011 eV)**

isomer: ΔH relative to the lowest isomer listed (eV)
CS[C@H]1CS[C@@H]2CCCC[C@@]2(C(C)C)C1: 0.000
CS[C@H]1CS[C@H]2CCCC[C@@]2(C(C)C)C1: 0.014
CS[C@H]1CS[C@@H]2CCCC[C@]2(C(C)C)C1: 0.120
CS[C@H]1CS[C@H]2CCCC[C@]2(C(C)C)C1: 0.152

**C7H12N2 (±0.008 eV)**

CN(C)/C=C/CCC#N: 0.000
CN(C)/C=C\CCC#N: 0.185

**C6H14O2SSi (±0.02 eV)**

C[Si](C)(C)CSCC(=O)O: 0.000
C[S@](=O)[SiH2]OCC1CCC1: 2.289

**C7H11NO (±0.018 eV)**

CCOc1[nH]ccc1C: 0.000
CC(=O)[C@]12CCC[C@H]1N2: 0.104
C#CONC1CCCC1: 3.420

**C5H9ClN2O3 (±0.009 eV)**

CO/C(C[N+](=O)[O-])=N/CCCl: 0.000
CO/C(C[N+](=O)[O-])=N\CCCl: 0.192

**C5H11BO5 (±0.02 eV)**

O=C(O)[C@H](CCO)CB(O)O: 0.000
CO[C@H](CB(O)O)OC(C)=O: 0.414
O=C(CCCO)[C@H](O)B(O)O: 0.721
COCCC(=O)[C@H](O)B(O)O: 1.113
CO[C@H]1C[C@H](O)O[C@H]1B(O)O: 1.165